Computed electron affinities of radicals (isolated molecules, 298.15 K, ±0.02 eV)

radical,anion,electron affinity (eV)
CCOc1nnc([NH])s1,CCOc1nnc([NH-])s1,2.178